## Isomers, computed (gas phase, 298.15 K, from a machine-learned potential, ±0.2 kcal/mol)

### C7H15NO2S

isomer: ΔH relative to the lowest isomer listed (kcal/mol)
C/N=C(\CS(C)(=O)=O)C(C)C: 0.4
C/N=C(/CS(C)(=O)=O)C(C)C: 0.0

### C10H9NO4

O=C(/C=C\[N+](=O)[O-])OCc1ccccc1: 4.6
O=C(/C=C/[N+](=O)[O-])OCc1ccccc1: 0.0

### C17H26BrN2PS

CP(C)[C@]12CN[C@H](Br)[C@@H]1CS[C@H](CCc1ccccc1)[C@@H]2N: 12.5
CP(C)[C@]12CN[C@H](Br)[C@@H]1CS[C@H](CCc1ccccc1)[C@H]2N: 11.5
CP(C)[C@]12CN[C@H](Br)[C@H]1CS[C@H](CCc1ccccc1)[C@H]2N: 1.9
CP(C)[C@]12CN[C@H](Br)[C@H]1CS[C@H](CCc1ccccc1)[C@@H]2N: 0.0

### C17H24S

c1ccc(CS[C@H]2CCC[C@@H]3CCCC[C@H]32)cc1: 7.1
c1ccc(CS[C@H]2CCC[C@@H]3CCCC[C@@H]32)cc1: 2.5
c1ccc(CS[C@H]2CCC[C@H]3CCCC[C@H]32)cc1: 2.3
c1ccc(CS[C@H]2CCC[C@H]3CCCC[C@@H]32)cc1: 0.0

### C8H11F2NO2

C=C[C@H](O/C=C/NC(C)=O)C(F)F: 3.0
C=C[C@H](O/C=C\NC(C)=O)C(F)F: 0.0

### C5H8Cl3N

Cl[C@H]1CN[C@H](Cl)[C@@H](Cl)C1: 4.7
Cl[C@H]1CN[C@H](Cl)[C@H](Cl)C1: 4.3
Cl[C@H]1CN[C@@H](Cl)[C@@H](Cl)C1: 1.3
Cl[C@H]1CN[C@@H](Cl)[C@H](Cl)C1: 0.0